## Enthalpies of isomers of C14H14O3 (computed, isolated molecules, 298.15 K, from a machine-learned potential, ±1.1 kJ/mol)

| isomer | enthalpy above the lowest of these (kJ/mol) |
| --- | --- |
| COC(=O)[C@@H]1C=C[C@H](Oc2ccccc2)C=C1 | 0.7 |
| COC(=O)[C@@H]1C=C[C@@H](Oc2ccccc2)C=C1 | 0.0 |